Computed bonds broken and formed (gas phase, 298.15 K, bond dissociation enthalpies in kJ/mol, ±2 kJ/mol)

O=C1CC(O)C(=O)O1 + bromine (BrBr) → O=C1OC(=O)C(Br)C1O + hydrogen bromide (Br)
Broken: C-H in O=C1CC(O)C(=O)O1 408, Br-Br in bromine (BrBr) 192
Formed: C-Br in O=C1OC(=O)C(Br)C1O 257, H-Br in hydrogen bromide (Br) 365
ΔH = 600 - 622 = -22 kJ/mol